# Calculated effects of one substituent (isolated molecules, 298.15 K, ±0.6 kcal/mol)

## Bond dissociation enthalpy

substituent	molecule	product	bond dissociation enthalpy (kcal/mol)
carboxy	O=C=C(S)CC(=O)O	O=C=C(S)[CH]C(=O)O + [H]	80.6
4-pyridyl	O=C=C(S)Cc1ccncc1	O=C=C(S)[CH]c1ccncc1 + [H]	81.9
H	CC(S)=C=O	[CH2]C(S)=C=O + [H]	91.2
acetamido	CC(=O)NCC(S)=C=O	CC(=O)N[CH]C(S)=C=O + [H]	87.4
4-nitrophenyl	O=C=C(S)Cc1ccc([N+](=O)[O-])cc1	O=C=C(S)[CH]c1ccc([N+](=O)[O-])cc1 + [H]	81.1

## Exchange of bromine for amino with N

substituent	molecule	product	reaction enthalpy (kcal/mol)
phenoxy	BrC(COc1ccccc1)c1cccs1	NC(COc1ccccc1)c1cccs1 + Br	1.5
tert-butyl	CC(C)(C)CC(Br)c1cccs1	CC(C)(C)CC(N)c1cccs1 + Br	4.6
H	CC(Br)c1cccs1	CC(N)c1cccs1 + Br	3.9
isopropenyl	C=C(C)CC(Br)c1cccs1	C=C(C)CC(N)c1cccs1 + Br	3.1
allyl	C=CCCC(Br)c1cccs1	C=CCCC(N)c1cccs1 + Br	4.8

## Hydrogenation of the C=C bond with [H][H]

substituent	molecule	product	reaction enthalpy (kcal/mol)
dihydroxyboryl	O=C1C=CCC(B(O)O)C1	O=C1CCCC(B(O)O)C1	-26.3
carboxy	O=C1C=CCC(C(=O)O)C1	O=C1CCCC(C(=O)O)C1	-25.7
trifluoromethyl	O=C1C=CCC(C(F)(F)F)C1	O=C1CCCC(C(F)(F)F)C1	-25.7
fluoro	O=C1C=CCC(F)C1	O=C1CCCC(F)C1	-25.8
formyl	O=CC1CC=CC(=O)C1	O=CC1CCCC(=O)C1	-25.3